**Calculated conformers (isolated molecules, atoms numbered as in the SMILES, hydrogens last, machine-learned potential, ±0.4 kJ/mol)**

O=C/C(CCO)=N\O:

{"conformer": "1", "shape": "O1-C2-C3-C4 -2°; C2-C3-C4-C5 172°; C3-C4-C5-O6 67°; C4-C5-O6-H14 -66°; C3-N7-O8-H15 -180°; hydrogen bond O6-H···N7 2.21 Å", "energy_above_the_lowest_kj_per_mol": 0.0}
{"conformer": "2", "shape": "O1-C2-C3-C4 -11°; C2-C3-C4-C5 68°; C3-C4-C5-O6 -87°; C4-C5-O6-H14 46°; C3-N7-O8-H15 179°; hydrogen bond O6-H···O1 1.93 Å", "energy_above_the_lowest_kj_per_mol": 2.2}
{"conformer": "3", "shape": "O1-C2-C3-C4 0°; C2-C3-C4-C5 91°; C3-C4-C5-O6 70°; C4-C5-O6-H14 -43°; C3-N7-O8-H15 178°", "energy_above_the_lowest_kj_per_mol": 4.2}
{"conformer": "4", "shape": "O1-C2-C3-C4 8°; C2-C3-C4-C5 64°; C3-C4-C5-O6 58°; C4-C5-O6-H14 -178°; C3-N7-O8-H15 -179°", "energy_above_the_lowest_kj_per_mol": 5.9}
{"conformer": "5", "shape": "O1-C2-C3-C4 -1°; C2-C3-C4-C5 -77°; C3-C4-C5-O6 179°; C4-C5-O6-H14 -71°; C3-N7-O8-H15 -179°", "energy_above_the_lowest_kj_per_mol": 6.5}

O=C/C(CCc1ccccc1)=N/O:

{"conformer": "1", "shape": "O1-C2-C3-C4 0°; C2-C3-C4-C5 -88°; C3-C4-C5-C6 178°; C4-C5-C6-C7 -87°; C3-N12-O13-H24 179°", "energy_above_the_lowest_kj_per_mol": 0.0}
{"conformer": "2", "shape": "O1-C2-C3-C4 0°; C2-C3-C4-C5 77°; C3-C4-C5-C6 62°; C4-C5-C6-C7 -96°; C3-N12-O13-H24 179°", "energy_above_the_lowest_kj_per_mol": 0.6}
{"conformer": "3", "shape": "O1-C2-C3-C4 -1°; C2-C3-C4-C5 -76°; C3-C4-C5-C6 -59°; C4-C5-C6-C7 -77°; C3-N12-O13-H24 -178°", "energy_above_the_lowest_kj_per_mol": 0.8}
{"conformer": "4", "shape": "O1-C2-C3-C4 0°; C2-C3-C4-C5 -94°; C3-C4-C5-C6 -178°; C4-C5-C6-C7 -7°; C3-N12-O13-H24 179°", "energy_above_the_lowest_kj_per_mol": 6.1}

O=C/C(CCc1ccccc1)=N\O:

{"conformer": "1", "shape": "O1-C2-C3-C4 4°; C2-C3-C4-C5 68°; C3-C4-C5-C6 56°; C4-C5-C6-C7 -104°; C3-N12-O13-H24 -179°", "energy_above_the_lowest_kj_per_mol": 0.0}
{"conformer": "2", "shape": "O1-C2-C3-C4 -2°; C2-C3-C4-C5 -75°; C3-C4-C5-C6 176°; C4-C5-C6-C7 96°; C3-N12-O13-H24 -180°", "energy_above_the_lowest_kj_per_mol": 0.3}
{"conformer": "3", "shape": "O1-C2-C3-C4 -179°; C2-C3-C4-C5 85°; C3-C4-C5-C6 -59°; C4-C5-C6-C7 95°; C3-N12-O13-H24 0°; hydrogen bond O13-H···O1 1.70 Å", "energy_above_the_lowest_kj_per_mol": 0.9}
{"conformer": "4", "shape": "O1-C2-C3-C4 -16°; C2-C3-C4-C5 -93°; C3-C4-C5-C6 56°; C4-C5-C6-C7 81°; C3-N12-O13-H24 180°", "energy_above_the_lowest_kj_per_mol": 1.8}
{"conformer": "5", "shape": "O1-C2-C3-C4 0°; C2-C3-C4-C5 -180°; C3-C4-C5-C6 179°; C4-C5-C6-C7 86°; C3-N12-O13-H24 180°", "energy_above_the_lowest_kj_per_mol": 3.0}